## Conformers of NC[C@]1(N)O[C@H](Br)Cc2[nH]cnc21, calculated (isolated molecules, atoms numbered as in the SMILES, hydrogens last, ±0.4 kJ/mol)

conformer: shape | relative energy (kJ/mol)
1: H14-N1-C2-C3 76°; N1-C2-C3-N4 57°; C2-C3-N4-H18 -173° | 0.00
2: H14-N1-C2-C3 -59°; N1-C2-C3-N4 -60°; C2-C3-N4-H18 176° | 3.97
3: H14-N1-C2-C3 -65°; N1-C2-C3-N4 -54°; C2-C3-N4-H18 -33° | 4.24
4: H14-N1-C2-C3 -58°; N1-C2-C3-N4 -58°; C2-C3-N4-H18 -66° | 5.61
5: H14-N1-C2-C3 -54°; N1-C2-C3-N4 180°; C2-C3-N4-H18 177° | 8.94